# Calculated deprotonation enthalpies (gas phase, 298.15 K, ±0.6 kcal/mol)

## O=C1NC(=O)C(c2ccco2)C1B(O)O

ion formed: atom; deprotonation enthalpy (kcal/mol)
O=C1[N-]C(=O)C(c2ccco2)C1B(O)O: N; 331.5
O=C1NC(=O)C(B(O)O)[C-]1c1ccco1: C; 336.0
O=C1NC(=O)C(c2ccco2)[C-]1B(O)O: C; 336.2
O=C1NC(=O)C(c2ccco2)C1B([O-])O: O; 344.5

## O=S(=O)(Nc1ccccc1)C1CCC2CCCCC2C1

O=S(=O)([N-]c1ccccc1)C1CCC2CCCCC2C1: N; 335.6
O=S(=O)(Nc1ccccc1)[C-]1CCC2CCCCC2C1: C; 363.5

## CCc1cc(NC(C)=O)ccc1C#N

CCc1cc([N-]C(C)=O)ccc1C#N: N; 337.3
[CH2-]C(=O)Nc1ccc(C#N)c(CC)c1: C; 356.9

## CC(=O)Oc1ccc2cccc(C)c2c1

[CH2-]C(=O)Oc1ccc2cccc(C)c2c1: C; 359.6

## COc1cccc2ccc(CO)cc12

COc1cccc2ccc(C[O-])cc12: O; 369.0

## CC(=O)N(C)CC1CC1

[CH2-]C(=O)N(C)CC1CC1: C; 375.1

## C#CCOC(=O)c1cccc(C(N)=O)c1

C#CCOC(=O)c1cccc(C([NH-])=O)c1: N; 349.6
[C-]#CCOC(=O)c1cccc(C(N)=O)c1: C; 365.4

## C=CCC(=O)c1cccc(C(C)(C)C)c1

C=C[CH-]C(=O)c1cccc(C(C)(C)C)c1: C; 347.2

## CC(=O)n1ccnc1C(=O)F

[CH2-]C(=O)n1ccnc1C(=O)F: C; 344.1